Geometry, computed (isolated molecules, Å, at the energy minimum)

C=CCS(=O)(=O)NCC(N)=O, C5H10N2O3S

Rotational constants (GHz): 1.477, 0.677, 0.551

21
C=CCS(=O)(=O)NCC(N)=O C5H10N2O3S
C -0.8985 -0.3439 -2.8075
C -1.3854 0.4095 -1.8236
C -0.6905 1.6280 -1.3127
S -0.0532 1.3987 0.3317
O -1.1436 0.9065 1.1269
O 0.6502 2.5855 0.6941
N 1.0556 0.2190 0.1814
C 0.7670 -1.1752 0.5025
C 1.0919 -1.5474 1.9479
N 0.3117 -0.9613 2.8814
O 1.9944 -2.3229 2.2043
H 0.0355 -0.0972 -3.2946
H -1.4261 -1.2203 -3.1536
H -2.3185 0.1490 -1.3409
H -1.3674 2.4775 -1.2142
H 0.1580 1.9127 -1.9315
H 1.9853 0.5547 0.3840
H 1.3705 -1.8140 -0.1361
H -0.2842 -1.3584 0.2920
H 0.5317 -1.1181 3.8477
H -0.3847 -0.2823 2.6208

N#Cc1onnc1[N+](=O)[O-], C3N4O3

Rotational constants (GHz): 1.884, 1.508, 0.837

10
N#Cc1onnc1[N+](=O)[O-] C3N4O3
N -2.3841 -1.9064 -0.2274
C -1.6683 -0.9978 -0.2074
C -0.8224 0.1395 -0.1952
O -1.3394 1.3285 -0.4838
N -0.2461 2.2664 -0.3918
N 0.7882 1.6387 -0.0775
C 0.5008 0.3145 0.0607
N 1.4846 -0.6735 0.4185
O 1.0639 -1.8188 0.5031
O 2.6229 -0.2912 0.6009

CC(C)(C)c1c[nH]c(CCN)c1, C10H18N2

Rotational constants (GHz): 2.343, 0.439, 0.410

30
CC(C)(C)c1c[nH]c(CCN)c1 C10H18N2
C -2.1689 1.1214 -2.1856
C -1.6285 -0.1879 -1.6178
C -1.1231 -1.0587 -2.7721
C -2.7622 -0.9233 -0.8974
C -0.5026 0.0748 -0.6512
C 0.0318 1.2925 -0.2976
N 1.0427 1.0764 0.6030
C 1.1646 -0.2621 0.8514
C 2.1926 -0.7957 1.7933
C 2.2993 -0.0124 3.0967
N 2.8576 1.3232 2.8417
C 0.2229 -0.9106 0.0865
H -2.5521 1.7643 -1.3922
H -1.3923 1.6648 -2.7250
H -2.9847 0.9192 -2.8809
H -0.7333 -2.0071 -2.4024
H -0.3224 -0.5525 -3.3115
H -1.9332 -1.2719 -3.4723
H -3.1519 -0.3187 -0.0782
H -2.4117 -1.8680 -0.4818
H -3.5791 -1.1379 -1.5892
H -0.2268 2.2889 -0.6088
H 1.5815 1.7623 1.1073
H 1.9437 -1.8331 2.0163
H 3.1804 -0.8083 1.3186
H 2.8946 -0.5862 3.8140
H 1.3041 0.1179 3.5221
H 2.8555 1.8713 3.6916
H 3.8268 1.2356 2.5619
H 0.0748 -1.9782 0.0598

CN(/C=C/CO)C[SiH3], C5H13NOSi

Rotational constants (GHz): 2.626, 0.767, 0.672

21
CN(/C=C/CO)C[SiH3] C5H13NOSi
C 0.9306 -1.3455 -1.1105
N -0.3108 -0.6286 -0.9327
C -0.2250 0.6831 -0.5180
C 0.8861 1.4314 -0.4036
C 0.8114 2.8710 -0.0243
O 1.4606 3.1412 1.2175
C -1.4277 -1.4080 -0.4028
Si -1.2534 -1.9816 1.3945
H 1.5071 -1.4344 -0.1815
H 1.5464 -0.8273 -1.8438
H 0.7134 -2.3439 -1.4836
H -1.1893 1.1375 -0.3132
H 1.8691 1.0128 -0.5740
H 1.3241 3.5029 -0.7482
H -0.2358 3.1889 0.0117
H 1.1523 2.4809 1.8418
H -1.5822 -2.2732 -1.0516
H -2.3339 -0.8034 -0.4868
H -0.0755 -2.8571 1.5531
H -1.1020 -0.8117 2.2814
H -2.4655 -2.7349 1.7746

CN(/C=C\CO)C[SiH3], C5H13NOSi

Rotational constants (GHz): 1.878, 1.329, 1.005

21
CN(/C=C\CO)C[SiH3] C5H13NOSi
C -2.0676 0.5318 0.7842
N -0.6725 0.2539 0.4523
C -0.4780 0.3224 -0.9675
C -0.0289 -0.6952 -1.7014
C 0.3260 -2.0749 -1.2335
O -0.1255 -2.4078 0.0561
C 0.2208 1.2010 1.1323
Si 2.0449 0.9284 0.7323
H -2.1937 0.4877 1.8644
H -2.3745 1.5271 0.4357
H -2.7053 -0.2180 0.3216
H -0.7053 1.2810 -1.4373
H 0.1155 -0.5123 -2.7600
H -0.0988 -2.7953 -1.9366
H 1.4172 -2.1838 -1.3010
H -0.2919 -1.5648 0.5122
H 0.0848 1.0780 2.2091
H -0.0545 2.2429 0.8980
H 2.8363 1.5883 1.7907
H 2.3410 -0.5161 0.7138
H 2.4100 1.5257 -0.5653

O=[N+]([O-])c1ccc(CO)cc1, C7H7NO3

Rotational constants (GHz): 3.448, 0.571, 0.497

18
O=[N+]([O-])c1ccc(CO)cc1 C7H7NO3
O 1.5610 0.4168 3.5875
N 0.4404 0.1785 3.1614
O -0.5404 -0.0321 3.8592
C 0.2596 0.1426 1.7050
C -0.9906 -0.1694 1.1930
C -1.1531 -0.2040 -0.1848
C -0.0800 0.0684 -1.0330
C -0.2698 0.0681 -2.5295
O -1.2490 -0.8505 -2.9731
C 1.1655 0.3713 -0.4855
C 1.3467 0.4146 0.8903
H -1.8066 -0.3759 1.8671
H -2.1149 -0.4478 -0.6121
H 0.6919 -0.1070 -3.0189
H -0.6250 1.0472 -2.8500
H -0.9431 -1.7372 -2.7705
H 2.0045 0.5723 -1.1385
H 2.3030 0.6441 1.3323